**Geometry of C=C/C=C/C=C\C(N)=O, C7H9NO, computed (gas phase, Å, at the energy minimum)**

18
C=C/C=C/C=C\C(N)=O C7H9NO
C 1.68 1.68 -1.62
H 2.88 2.95 -2.81
H -2.20 -2.97 2.53
C 1.91 2.76 -2.37
H -2.52 -1.01 1.48
C 0.17 0.30 -0.25
H -1.89 0.79 0.11
C -1.49 -0.98 1.12
C 0.40 1.39 -1.01
H 2.48 0.97 -1.43
H 0.96 -0.41 -0.05
N -1.22 -3.01 2.34
C -0.61 -2.09 1.54
H -0.69 -3.81 2.62
H -0.41 2.09 -1.20
H 1.13 3.48 -2.57
O 0.57 -2.19 1.24
C -1.13 0.05 0.33

Rotational constants (GHz): 5.945, 0.598, 0.544